Reaction energies (calculated, gas phase, 298.15 K, ±2 to 4 kJ/mol)

reaction: type | reaction enthalpy (kJ/mol) | ΔG (kJ/mol)
O=CC1CCC=CC1c1ccc(C(F)(F)F)cc1 + hydrogen peroxide (OO) -> O=C(O)C1CCC=CC1c1ccc(C(F)(F)F)cc1 + water (O): oxidation of the C(=O)-H group with hydrogen peroxide | -372.0 | -365.8
O=CC1CCC=CC1c1ccc(C(F)(F)F)cc1 + hydrogen chloride (Cl) -> O=CC1CCC(Cl)CC1c1ccc(C(F)(F)F)cc1: addition of hydrogen chloride to the C=C bond | -61.7 | -16.2
O=CC1CCC=CC1c1ccc(C(F)(F)F)cc1 + methanol (CO) -> COC(O)C1CCC=CC1c1ccc(C(F)(F)F)cc1: addition of methanol to the carbonyl group | -51.2 | 4.6
O=CC1CCC=CC1c1ccc(C(F)(F)F)cc1 + chlorine (ClCl) -> O=CC1CC(Cl)C=CC1c1ccc(C(F)(F)F)cc1 + hydrogen chloride (Cl): chlorination of a saturated carbon | -129.3 | -125.4
O=CC1CCC=CC1c1ccc(C(F)(F)F)cc1 + hydrogen bromide (Br) -> O=CC1CCC(Br)CC1c1ccc(C(F)(F)F)cc1: addition of hydrogen bromide to the C=C bond | -69.7 | -23.5
O=CC1CCC=CC1c1ccc(C(F)(F)F)cc1 + hydrogen ([H][H]) -> O=CC1CCCCC1c1ccc(C(F)(F)F)cc1: hydrogenation of the C=C bond | -116.3 | -78.7
O=CC1CCC=CC1c1ccc(C(F)(F)F)cc1 + hydrogen chloride (Cl) -> O=CC1CCCC(Cl)C1c1ccc(C(F)(F)F)cc1: addition of hydrogen chloride to the C=C bond | -59.6 | -13.4
O=CC1CCC=CC1c1ccc(C(F)(F)F)cc1 + hydrogen cyanide (C#N) -> N#CC(O)C1CCC=CC1c1ccc(C(F)(F)F)cc1: addition of hydrogen cyanide to the carbonyl group | -57.8 | -10.3
C=CC(OC(=O)Cc1ccc(N)cc1)C(N)=O + methane (C) -> C=CC(OC=O)C(N)=O + CCc1ccc(N)cc1: exchange of groups with methane | 53.8 | 40.6
C=CC(OC(=O)Cc1ccc(N)cc1)C(N)=O + chlorine (ClCl) -> C=CC(OC(=O)Cc1ccc(N)c(Cl)c1)C(N)=O + hydrogen chloride (Cl): chlorination of the aromatic ring | -112.1 | -110.4
C=CC(OC(=O)Cc1ccc(N)cc1)C(N)=O + hydrogen bromide (Br) -> NC(=O)C(CCBr)OC(=O)Cc1ccc(N)cc1: addition of hydrogen bromide to the C=C bond | -74.7 | -29.2
C=CC(OC(=O)Cc1ccc(N)cc1)C(N)=O + nitric acid (O[N+](=O)[O-]) -> C=CC(OC(=O)Cc1ccc(N)c([N+](=O)[O-])c1)C(N)=O + water (O): nitration of the aromatic ring with nitric acid | -123.6 | -117.0
C=CC(OC(=O)Cc1ccc(N)cc1)C(N)=O + water (O) -> NC(=O)C(CCO)OC(=O)Cc1ccc(N)cc1: addition of water to the C=C bond | -39.8 | 10.3
C=CC(OC(=O)Cc1ccc(N)cc1)C(N)=O + water (O) -> CC(O)C(OC(=O)Cc1ccc(N)cc1)C(N)=O: addition of water to the C=C bond | -58.9 | -7.6
C=CC(OC(=O)Cc1ccc(N)cc1)C(N)=O + 1,3-butadiene (C=CC=C) -> NC(=O)C(OC(=O)Cc1ccc(N)cc1)C1CC=CCC1: Diels-Alder reaction with 1,3-butadiene | -175.5 | -112.5
C=CC(OC(=O)Cc1ccc(N)cc1)C(N)=O + water (O) -> C=CC(O)C(N)=O + Nc1ccc(CC(=O)O)cc1: hydrolysis of the C(=O)-O bond | 13.1 | 2.1
CN(C=CCc1ccccc1)CCC#N + chlorine (ClCl) -> CN(C=CCc1ccccc1Cl)CCC#N + hydrogen chloride (Cl): chlorination of the aromatic ring | -125.5 | -121.3
CN(C=CCc1ccccc1)CCC#N + water (O) -> CN(CCC#N)CC(O)Cc1ccccc1: addition of water to the C=C bond | -30.5 | 16.0
CN(C=CCc1ccccc1)CCC#N + water (O) -> CN(CCC#N)C(O)CCc1ccccc1: addition of water to the C=C bond | -45.1 | 3.7
CN(C=CCc1ccccc1)CCC#N + nitric acid (O[N+](=O)[O-]) -> CN(C=CCc1ccccc1[N+](=O)[O-])CCC#N + water (O): nitration of the aromatic ring with nitric acid | -129.7 | -119.8
CN(C=CCc1ccccc1)CCC#N + nitric acid (O[N+](=O)[O-]) -> CN(C=CCc1cccc([N+](=O)[O-])c1)CCC#N + water (O): nitration of the aromatic ring with nitric acid | -129.1 | -121.3
CN(C=CCc1ccccc1)CCC#N + hydrogen bromide (Br) -> CN(CCC#N)CC(Br)Cc1ccccc1: addition of hydrogen bromide to the C=C bond | -51.7 | -5.4
CN(C=CCc1ccccc1)CCC#N + bromine (BrBr) -> CN(CCC#N)C(Br)C(Br)Cc1ccccc1: addition of bromine to the C=C bond | -123.8 | -73.9
CN(C=CCc1ccccc1)CCC#N + chlorine (ClCl) -> CN(C=CCc1ccccc1)C(Cl)CC#N + hydrogen chloride (Cl): chlorination of a saturated carbon | -134.8 | -132.3
NNc1ccccc1S + nitric acid (O[N+](=O)[O-]) -> NNc1cc([N+](=O)[O-])ccc1S + water (O): nitration of the aromatic ring with nitric acid | -128.4 | -122.7
NNc1ccccc1S + nitric acid (O[N+](=O)[O-]) -> NNc1c(S)cccc1[N+](=O)[O-] + water (O): nitration of the aromatic ring with nitric acid | -106.2 | -99.2
NNc1ccccc1S + chlorine (ClCl) -> NNc1ccc(Cl)cc1S + hydrogen chloride (Cl): chlorination of the aromatic ring | -120.0 | -118.4
NNc1ccccc1S + chlorine (ClCl) -> NNc1c(S)cccc1Cl + hydrogen chloride (Cl): chlorination of the aromatic ring | -112.5 | -110.2
O=Cn1cccc1 + hydrogen cyanide (C#N) -> N#CC(O)n1cccc1: addition of hydrogen cyanide to the carbonyl group | -0.9 | 42.6
O=Cn1cccc1 + chlorine (ClCl) -> O=Cn1cccc1Cl + hydrogen chloride (Cl): chlorination of the aromatic ring | -105.7 | -104.0
O=Cn1cccc1 + methanol (CO) -> COC(O)n1cccc1: addition of methanol to the carbonyl group | -10.9 | 40.7
O=Cn1cccc1 + hydrogen peroxide (OO) -> O=C(O)n1cccc1 + water (O): oxidation of the C(=O)-H group with hydrogen peroxide | -348.3 | -342.5
O=Cn1cccc1 + water (O) -> OC(O)n1cccc1: hydration of the carbonyl group | 8.9 | 54.1
O=Cn1cccc1 + nitric acid (O[N+](=O)[O-]) -> O=Cn1ccc([N+](=O)[O-])c1 + water (O): nitration of the aromatic ring with nitric acid | -116.7 | -111.7
O=Cn1cccc1 + chlorine (ClCl) -> O=Cn1ccc(Cl)c1 + hydrogen chloride (Cl): chlorination of the aromatic ring | -111.2 | -109.7
O=Cn1cccc1 + hydroxylamine (NO) -> ON=Cn1cccc1 + water (O): oxime formation | -13.6 | -9.6
NC(=O)C=CS + hydrogen bromide (Br) -> NC(=O)C(Br)CS: addition of hydrogen bromide to the C=C bond | -49.6 | -3.5
NC(=O)C=CS + hydrogen bromide (Br) -> NC(=O)CC(S)Br: addition of hydrogen bromide to the C=C bond | -41.3 | 2.0
NC(=O)C=CS + water (O) -> ammonia (N) + O=C(O)C=CS: hydrolysis of the C(=O)-N bond | 4.5 | 8.0
NC(=O)C=CS + 1,3-butadiene (C=CC=C) -> NC(=O)C1CC=CCC1S: Diels-Alder reaction with 1,3-butadiene | -153.2 | -91.3
NC(=O)C=CS + water (O) -> NC(=O)CC(O)S: addition of water to the C=C bond | -36.4 | 12.4
NC(=O)C=CS + methane (C) -> CC=CS + formamide (NC=O): exchange of groups with methane | 50.7 | 40.2
NC(=O)C=CS + bromine (BrBr) -> NC(=O)C(Br)C(S)Br: addition of bromine to the C=C bond | -82.8 | -34.1
NC(=O)C=CS + hydrogen chloride (Cl) -> NC(=O)CC(S)Cl: addition of hydrogen chloride to the C=C bond | -35.2 | 8.3